Computed bonds broken and formed (isolated molecules, 298.15 K, bond dissociation enthalpies in kcal/mol, machine-learned potential, ±0.4 kcal/mol):

CSC1CS1 + hydrogen bromide, Br -> bromomethane, CBr + SC1CS1
Broken: C-S in CSC1CS1 71.9, Br-H in hydrogen bromide, Br 87.2
Formed: C-Br in bromomethane, CBr 70.2, S-H in SC1CS1 83.7
ΔH = 159.1 - 153.9 = 5.2 kcal/mol